# Computed geometry and vibrations (isolated molecules, Å, at the energy minimum)

## OC/C=C\c1ccc(F)cc1, C9H9FO

Vibrational wavenumbers, cm⁻¹: 53, 97, 111, 172, 221, 241, 324, 356, 419, 421, 430, 497, 583, 622, 652, 722, 753, 790, 837, 852, 871, 955, 965, 999, 1005, 1020, 1035, 1077, 1119, 1183, 1193, 1222, 1267, 1274, 1323, 1340, 1357, 1415, 1438, 1456, 1526, 1553, 1633, 1655, 1688, 3038, 3109, 3142, 3164, 3182, 3200, 3216, 3216, 3839
Zero-point energy: 99.8 kcal/mol
Entropy at 298.15 K (vibrations below 60 cm^-1 counted as 60): 410.5 J/(mol K)
Rotational constants (GHz): 2.517, 0.597, 0.498

20
OC/C=C\c1ccc(F)cc1 C9H9FO
O 0.9043 2.1869 -1.9843
C 1.4652 2.0033 -0.6820
C 2.1402 0.6769 -0.5068
C 1.5533 -0.4585 -0.0999
C 0.1376 -0.6688 0.2329
C -0.1856 -1.5992 1.2270
C -1.5032 -1.8402 1.5908
C -2.5021 -1.1466 0.9319
F -3.7816 -1.3779 1.2691
C -2.2292 -0.2371 -0.0725
C -0.9045 -0.0020 -0.4223
H 1.5830 1.9829 -2.6308
H 2.1746 2.8055 -0.4686
H 0.6300 2.1014 0.0083
H 3.2045 0.6436 -0.7097
H 2.1886 -1.3277 0.0328
H 0.6088 -2.1352 1.7292
H -1.7607 -2.5510 2.3616
H -3.0422 0.2637 -0.5766
H -0.6809 0.6801 -1.2301

## N=C(Cc1cccs1)OCCN, C8H12N2OS

Vibrational wavenumbers, cm⁻¹: 20, 29, 68, 74, 88, 148, 204, 258, 274, 290, 324, 360, 497, 501, 545, 576, 607, 679, 711, 734, 764, 826, 849, 871, 872, 881, 913, 918, 947, 958, 1013, 1062, 1081, 1098, 1134, 1147, 1161, 1220, 1224, 1282, 1289, 1307, 1377, 1396, 1397, 1402, 1438, 1467, 1483, 1490, 1510, 1583, 1668, 1712, 3048, 3054, 3056, 3095, 3100, 3107, 3208, 3226, 3257, 3502, 3505, 3587
Zero-point energy: 123.6 kcal/mol
Entropy at 298.15 K (vibrations below 60 cm^-1 counted as 60): 468.2 J/(mol K)
Rotational constants (GHz): 2.504, 0.321, 0.309

24
N=C(Cc1cccs1)OCCN C8H12N2OS
N 0.8019 0.9629 -0.7850
C 0.3139 0.1554 0.0592
C -1.1393 -0.1543 0.3448
C -2.0962 0.5103 -0.5874
C -2.7162 1.7204 -0.4367
C -3.5335 2.0700 -1.5465
C -3.5161 1.1166 -2.5234
S -2.5108 -0.2006 -2.0975
O 1.0960 -0.5703 0.8795
C 2.5072 -0.3632 0.7422
C 3.1846 -1.3102 1.7071
N 2.9664 -2.7268 1.4493
H 0.0512 1.4094 -1.3036
H -1.2590 -1.2381 0.3290
H -1.3480 0.1608 1.3681
H -2.5900 2.3357 0.4420
H -4.1062 2.9814 -1.6150
H -4.0411 1.1160 -3.4631
H 2.7961 -0.5617 -0.2907
H 2.7390 0.6793 0.9628
H 4.2567 -1.1121 1.6844
H 2.8410 -1.0910 2.7183
H 1.9728 -2.9146 1.4241
H 3.3297 -2.9752 0.5382

## CC(=O)[C@H](Cc1ncoc1CCO)[C@H]1NCC[C@@H]2CCC[C@@H]21, C17H26N2O3

Vibrational wavenumbers, cm⁻¹: 24, 45, 52, 70, 78, 90, 104, 111, 131, 142, 171, 183, 190, 193, 220, 235, 267, 299, 308, 323, 335, 388, 404, 420, 458, 469, 490, 499, 525, 592, 613, 618, 636, 658, 659, 682, 698, 757, 788, 806, 824, 827, 840, 849, 871, 895, 910, 919, 940, 957, 962, 968, 976, 993, 1012, 1034, 1040, 1046, 1055, 1062, 1074, 1085, 1090, 1095, 1128, 1138, 1166, 1167, 1184, 1199, 1207, 1224, 1229, 1236, 1250, 1255, 1267, 1271, 1295, 1297, 1302, 1307, 1317, 1325, 1333, 1344, 1348, 1354, 1357, 1379, 1381, 1387, 1394, 1403, 1408, 1419, 1431, 1436, 1471, 1474, 1482, 1483, 1489, 1492, 1494, 1500, 1514, 1516, 1522, 1560, 1670, 1738, 2930, 3001, 3026, 3031, 3035, 3043, 3044, 3047, 3052, 3054, 3060, 3064, 3076, 3076, 3081, 3084, 3085, 3096, 3100, 3114, 3115, 3126, 3158, 3278, 3555, 3768
Zero-point energy: 264.0 kcal/mol
Entropy at 298.15 K (vibrations below 60 cm^-1 counted as 60): 621.7 J/(mol K)
Rotational constants (GHz): 0.542, 0.176, 0.161

48
CC(=O)[C@H](Cc1ncoc1CCO)[C@H]1NCC[C@@H]2CCC[C@@H]21 C17H26N2O3
C 1.7453 -1.7083 0.1316
C 1.6214 -0.2769 0.5825
O 2.5640 0.2762 1.1221
C 0.2991 0.4586 0.4177
C -0.4500 0.4209 1.7694
C -0.7489 -0.9486 2.2725
N -1.6359 -1.7840 1.5840
C -1.6575 -2.8692 2.2776
O -0.8720 -2.8551 3.3686
C -0.2841 -1.6062 3.3667
C 0.6149 -1.3261 4.5246
C 2.0197 -0.8416 4.1823
O 2.0113 0.5391 3.8734
C -0.5209 -0.0502 -0.7937
N -1.9108 0.3720 -0.8269
C -2.0963 1.8086 -0.9502
C -1.5572 2.2465 -2.3024
C -0.0844 1.8681 -2.4540
C 0.3763 1.9157 -3.9105
C -0.1404 0.6002 -4.5248
C -0.2974 -0.3794 -3.3386
C 0.1593 0.3928 -2.0916
H 1.6542 -1.7734 -0.9529
H 0.9386 -2.3066 0.5563
H 2.7110 -2.0962 0.4416
H 0.5738 1.5031 0.2566
H -1.3878 0.9650 1.6459
H 0.1423 0.9479 2.5143
H -2.2213 -3.7658 2.0910
H 0.1609 -0.5827 5.1823
H 0.6905 -2.2535 5.0933
H 2.6568 -1.0007 5.0550
H 2.4324 -1.4236 3.3556
H 2.4023 0.6612 3.0018
H -0.5477 -1.1397 -0.7578
H -2.4146 -0.0300 -0.0492
H -1.5957 2.3844 -0.1554
H -3.1623 2.0220 -0.8778
H -2.1493 1.7575 -3.0793
H -1.6716 3.3248 -2.4305
H 0.5148 2.5317 -1.8252
H 0.0137 2.7991 -4.4369
H 1.4674 1.9387 -3.9424
H 0.5429 0.2218 -5.2830
H -1.0996 0.7583 -5.0161
H -1.3378 -0.6759 -3.2115
H 0.2881 -1.2890 -3.4746
H 1.2426 0.2683 -1.9812

## COC[C@H]1O[C@H]1c1ccncc1, C9H11NO2

Vibrational wavenumbers, cm⁻¹: 26, 43, 80, 110, 150, 220, 225, 259, 370, 384, 402, 441, 479, 554, 640, 675, 754, 797, 846, 852, 894, 915, 983, 1002, 1006, 1007, 1026, 1058, 1088, 1104, 1138, 1157, 1180, 1195, 1222, 1237, 1242, 1256, 1264, 1293, 1354, 1376, 1422, 1444, 1479, 1500, 1502, 1514, 1528, 1535, 1609, 1651, 2991, 3000, 3042, 3058, 3132, 3145, 3147, 3174, 3176, 3195, 3213
Zero-point energy: 118.3 kcal/mol
Entropy at 298.15 K (vibrations below 60 cm^-1 counted as 60): 437.4 J/(mol K)
Rotational constants (GHz): 1.382, 0.646, 0.535

23
COC[C@H]1O[C@H]1c1ccncc1 C9H11NO2
C 0.6323 -3.0046 1.0458
O -0.3060 -2.3477 0.2233
C -0.9401 -1.2926 0.9062
C -1.8977 -0.6653 -0.0579
O -2.4270 0.6079 0.3110
C -1.5589 0.5434 -0.8218
C -0.2434 1.2195 -0.7052
C 0.0980 1.9714 0.4120
C 1.3499 2.5751 0.4544
N 2.2585 2.4777 -0.5181
C 1.9157 1.7548 -1.5888
C 0.6911 1.1172 -1.7317
H 0.1507 -3.4252 1.9334
H 1.0694 -3.8071 0.4600
H 1.4216 -2.3181 1.3654
H -0.2112 -0.5545 1.2557
H -1.4867 -1.6708 1.7788
H -2.6212 -1.3461 -0.4929
H -2.0642 0.6800 -1.7720
H -0.6032 2.0862 1.2252
H 1.6362 3.1688 1.3128
H 2.6603 1.6836 -2.3709
H 0.4759 0.5463 -2.6246

## C[S@](=O)c1cc(Br)no1, C4H4BrNO2S

Vibrational wavenumbers, cm⁻¹: 50, 98, 107, 205, 223, 265, 284, 336, 374, 413, 524, 638, 671, 691, 826, 902, 953, 963, 975, 984, 1067, 1134, 1212, 1332, 1367, 1451, 1454, 1470, 1587, 3047, 3158, 3165, 3300
Zero-point energy: 50.4 kcal/mol
Entropy at 298.15 K (vibrations below 60 cm^-1 counted as 60): 406.5 J/(mol K)
Rotational constants (GHz): 3.155, 0.399, 0.369

13
C[S@](=O)c1cc(Br)no1 C4H4BrNO2S
C -0.7588 -2.1152 0.1903
S -0.2874 -0.9138 1.4412
O -1.5173 -0.2733 1.9424
C 0.4007 0.2540 0.2838
C 0.0357 1.5352 0.0518
C 0.9974 1.9418 -0.9122
Br 1.1242 3.6087 -1.7202
N 1.8555 1.0070 -1.2231
O 1.4735 -0.0946 -0.4427
H 0.1364 -2.4411 -0.3365
H -1.4723 -1.6485 -0.4846
H -1.2141 -2.9481 0.7200
H -0.7735 2.0878 0.4897

## N[C@H]1C[C@]2(/C=C/COc3nnsn3)CCCC[C@H]2N1, C12H19N5OS

Vibrational wavenumbers, cm⁻¹: 17, 24, 41, 61, 86, 94, 132, 180, 205, 219, 248, 256, 273, 300, 327, 364, 383, 395, 428, 443, 478, 486, 514, 542, 548, 563, 597, 616, 666, 683, 761, 779, 820, 823, 834, 842, 853, 863, 880, 883, 914, 937, 951, 958, 963, 986, 1011, 1029, 1049, 1076, 1080, 1091, 1108, 1120, 1129, 1134, 1150, 1176, 1178, 1201, 1210, 1243, 1265, 1269, 1286, 1293, 1310, 1316, 1331, 1345, 1350, 1363, 1372, 1376, 1382, 1389, 1405, 1410, 1436, 1455, 1489, 1490, 1495, 1497, 1501, 1508, 1547, 1664, 1710, 2906, 3018, 3024, 3028, 3036, 3039, 3054, 3075, 3076, 3082, 3084, 3090, 3123, 3142, 3152, 3162, 3486, 3541, 3571
Zero-point energy: 200.3 kcal/mol
Entropy at 298.15 K (vibrations below 60 cm^-1 counted as 60): 554.7 J/(mol K)
Rotational constants (GHz): 0.610, 0.236, 0.205

38
N[C@H]1C[C@]2(/C=C/COc3nnsn3)CCCC[C@H]2N1 C12H19N5OS
N 0.0520 -2.1138 -3.2084
C 0.0914 -0.6747 -3.0382
C -1.1507 -0.1595 -2.2743
C -0.6034 0.3308 -0.9243
C -0.3742 -0.8504 -0.0107
C -1.2513 -1.3386 0.8676
C -0.9170 -2.4772 1.7678
O -0.9077 -2.0339 3.1527
C 0.0510 -1.1822 3.4819
N 1.2138 -1.0802 2.7567
N 2.0082 -0.2012 3.2799
S 1.2935 0.4367 4.6258
N -0.0755 -0.4143 4.5455
C -1.3709 1.4521 -0.2305
C -0.5441 2.0161 0.9316
C 0.8629 2.4464 0.5047
C 1.6161 1.3423 -0.2451
C 0.7424 0.8919 -1.3963
N 1.2380 -0.1915 -2.2333
H 0.8798 -2.4223 -3.7031
H 0.0883 -2.5534 -2.2958
H 0.1154 -0.2465 -4.0432
H -1.9046 -0.9384 -2.1858
H -1.5903 0.6861 -2.8060
H 0.5919 -1.3371 -0.0958
H -2.2258 -0.8850 1.0102
H -1.6802 -3.2501 1.7662
H 0.0494 -2.9105 1.5185
H -1.5616 2.2418 -0.9633
H -2.3448 1.1119 0.1252
H -1.0667 2.8643 1.3764
H -0.4627 1.2546 1.7113
H 1.4316 2.7570 1.3821
H 0.7849 3.3220 -0.1470
H 1.8311 0.5024 0.4188
H 2.5734 1.7203 -0.6096
H 0.5044 1.7874 -1.9964
H 2.0122 0.0965 -2.8159